# Tautomeric equilibria (computed, gas phase, 298.15 K, ±0.3 to 0.7 kcal/mol)

tautomer A: tautomer B | ΔH (A to B) (kcal/mol) | ΔG (A to B) (kcal/mol)
COCCC(O)=S: COCCC(=O)S | -4.2 | -4.6
COCC=C(O)S: COCCC(=O)S | -15.1 | -15.5
COC(=O)CCC(C)=[N+]([O-])O: COC(=O)CCC(C)[N+](=O)[O-] | -11.2 | -10.6
COC(O)=CCC(C)[N+](=O)[O-]: COC(=O)CCC(C)[N+](=O)[O-] | -24.8 | -24.5
COC(O)=CCC(C)=[N+]([O-])O: COC(=O)CCC(C)[N+](=O)[O-] | -33.8 | -33.5
N#CCOC(O)=NCc1ccccc1: N#CCOC(=O)NCc1ccccc1 | -19.7 | -19.9
COCC=CC(=O)C=C(C)O: COCC=CC(=O)CC(C)=O | 2.6 | 1.7
C=C(O)C=C(O)C=CCOC: COCC=CC(=O)CC(C)=O | -13.7 | -14.4
C=C(O)CC(=O)C=CCOC: COCC=CC(=O)CC(C)=O | -10.6 | -11.3
COCC=CC(O)=CC(C)=O: COCC=CC(=O)CC(C)=O | 4.6 | 4.3
[O-][N+](O)=Cc1nnns1: O=[N+]([O-])Cc1nnns1 | -7.0 | -7.9
O=[N+]([O-])C=C1NN=NS1: O=[N+]([O-])Cc1nnns1 | -6.2 | -6.9
[O-][N+](O)=C=C1NN=NS1: O=[N+]([O-])Cc1nnns1 | -43.8 | -44.7
[O-][N+](O)=C=C1N=NNS1: O=[N+]([O-])Cc1nnns1 | -62.0 | -61.0
C#CC=C(O)C=CC(O)c1ccc(C)cc1: C#CCC(=O)C=CC(O)c1ccc(C)cc1 | -0.6 | -1.0
CN=C(O)c1cccc(C(C)(C)C)c1: CNC(=O)c1cccc(C(C)(C)C)c1 | -13.7 | -14.3
N=C(O)c1cccc(Cl)c1Cc1ccccc1: NC(=O)c1cccc(Cl)c1Cc1ccccc1 | -11.9 | -12.3